Relaxed molecules, calculated positions (nm). Atoms in the order of the SMILES, hydrogens last

Positions:
C1 0.4348 -0.1251 0.0717
C2 0.3352 -0.0160 0.1014
O3 0.3637 0.0811 0.1687
C4 0.1996 -0.0313 0.0461
C5 0.1480 -0.1317 -0.0323
C6 0.0124 -0.1103 -0.0655
C7 -0.0375 0.0061 -0.0116
C8 -0.1736 0.0588 -0.0239
C9 -0.2276 0.1459 0.0707
C10 -0.3577 0.1915 0.0541
N11 -0.4366 0.1568 -0.0480
C12 -0.3840 0.0737 -0.1383
C13 -0.2551 0.0230 -0.1315
S14 0.0822 0.0896 0.0792
H15 0.4436 -0.1411 -0.0356
H16 0.5312 -0.0967 0.1130
H17 0.4019 -0.2186 0.1169
H18 0.2051 -0.2176 -0.0639
H19 -0.0470 -0.1785 -0.1244
H20 -0.1704 0.1766 0.1571
H21 -0.4011 0.2589 0.1269
H22 -0.4484 0.0467 -0.2210
H23 -0.2185 -0.0421 -0.2096

Bonds of each atom but hydrogen, with their lengths:
C1: C2 0.1507, H15 0.1088, H16 0.1087, H17 0.1089
C2: C1 0.1507, O3 0.1215, C4 0.1472
O3: C2 0.1215
C4: C2 0.1472, C5 0.1374, S14 0.1717
C5: C4 0.1374, C6 0.1412, H18 0.1079
C6: C5 0.1412, C7 0.1376, H19 0.1079
C7: C6 0.1376, C8 0.1465, S14 0.1719
C8: C7 0.1465, C9 0.1395, C13 0.1396
C9: C8 0.1395, C10 0.1389, H20 0.1081
C10: C9 0.1389, N11 0.1336, H21 0.1083
N11: C10 0.1336, C12 0.1335
C12: N11 0.1335, C13 0.1387, H22 0.1082
C13: C8 0.1396, C12 0.1387, H23 0.1081
S14: C4 0.1717, C7 0.1719

Double bond: C2=O3
Aromatic bonds: C4:C5, C4:S14, C5:C6, C6:C7, C7:S14, C8:C9, C8:C13, C9:C10, C10:N11, N11:C12, C12:C13

SMILES: CC(=O)c1ccc(-c2ccncc2)s1

Positions:
C1 0.1852 0.0776 -0.1467
S2 0.0465 0.1763 -0.0914
O3 0.1013 0.3004 -0.0317
C4 0.0028 0.0734 0.0527
N5 -0.0920 0.1453 0.1353
C6 -0.1951 0.0560 0.1215
O7 -0.3067 0.0503 0.1635
C8 -0.1073 -0.0334 0.0303
O9 -0.0851 -0.1603 0.0884
C10 -0.0280 -0.2515 0.0080
F11 0.0925 -0.2113 -0.0357
F12 -0.1011 -0.2768 -0.1007
F13 -0.0127 -0.3627 0.0760
H14 0.1499 -0.0201 -0.1790
H15 0.2571 0.0687 -0.0655
H16 0.2296 0.1310 -0.2303
H17 0.0931 0.0398 0.1035
H18 -0.0867 0.2383 0.1738
H19 -0.1436 -0.0416 -0.0721

Bonds of each atom but hydrogen, with their lengths:
C1: S2 0.1790, H14 0.1088, H15 0.1088, H16 0.1087
S2: C1 0.1790, O3 0.1482, C4 0.1824
O3: S2 0.1482
C4: S2 0.1824, N5 0.1448, C8 0.1550, H17 0.1089
N5: C4 0.1448, C6 0.1371, H18 0.1008
C6: N5 0.1371, O7 0.1194, C8 0.1550
O7: C6 0.1194
C8: C4 0.1550, C6 0.1550, O9 0.1413, H19 0.1090
O9: C8 0.1413, C10 0.1343
C10: O9 0.1343, F11 0.1343, F12 0.1334, F13 0.1312
F11: C10 0.1343
F12: C10 0.1334
F13: C10 0.1312

Double bonds: S2=O3, C6=O7

SMILES: C[S@](=O)[C@H]1NC(=O)[C@@H]1OC(F)(F)F

Positions:
C1 -0.2410 0.1060 -0.0313
C2 -0.1713 0.0091 0.0285
C3 -0.1434 0.0083 0.1758
C4 -0.1180 -0.1079 -0.0478
C5 -0.1290 -0.1059 -0.2012
O6 -0.2187 -0.1037 -0.2812
N7 0.0071 -0.1091 -0.2150
C8 0.0379 -0.1185 -0.0724
C9 0.1301 -0.0145 -0.0193
C10 0.2268 -0.0321 0.0760
C11 0.2967 0.0876 0.1067
C12 0.2518 0.1935 0.0330
S13 0.1247 0.1490 -0.0723
H14 -0.2796 0.1891 0.0262
H15 -0.2623 0.1035 -0.1372
H16 -0.1827 -0.0827 0.2216
H17 -0.0359 0.0103 0.1950
H18 -0.1888 0.0942 0.2247
H19 -0.1566 -0.2013 -0.0062
H20 0.0653 -0.1203 -0.2964
H21 0.0763 -0.2165 -0.0433
H22 0.2470 -0.1279 0.1219
H23 0.3767 0.0947 0.1788
H24 0.2872 0.2953 0.0347

Bonds of each atom but hydrogen, with their lengths:
C1: C2 0.1335, H14 0.1082, H15 0.1080
C2: C1 0.1335, C3 0.1499, C4 0.1495
C3: C2 0.1499, H16 0.1092, H17 0.1092, H18 0.1088
C4: C2 0.1495, C5 0.1538, C8 0.1582, H19 0.1093
C5: C4 0.1538, O6 0.1202, N7 0.1368
O6: C5 0.1202
N7: C5 0.1368, C8 0.1462, H20 0.1007
C8: C4 0.1582, N7 0.1462, C9 0.1488, H21 0.1092
C9: C8 0.1488, C10 0.1369, S13 0.1720
C10: C9 0.1369, C11 0.1420, H22 0.1081
C11: C10 0.1420, C12 0.1366, H23 0.1079
C12: C11 0.1366, S13 0.1709, H24 0.1078
S13: C9 0.1720, C12 0.1709

Double bonds: C1=C2, C5=O6
Aromatic bonds: C9:C10, C9:S13, C10:C11, C11:C12, C12:S13

SMILES: C=C(C)[C@H]1C(=O)N[C@H]1c1cccs1

Positions:
C1 0.0993 -0.1270 -0.1082
S2 0.0772 -0.1401 0.0691
O3 -0.0585 -0.1975 0.0916
C4 0.0655 0.0376 0.1048
C5 -0.0393 0.1085 0.0240
N6 -0.0014 0.2028 -0.0537
N7 -0.1672 0.0641 0.0471
H8 0.1925 -0.0744 -0.1285
H9 0.1042 -0.2288 -0.1461
H10 0.0151 -0.0739 -0.1520
H11 0.1630 0.0819 0.0859
H12 0.0427 0.0415 0.2113
H13 -0.0812 0.2435 -0.1027
H14 -0.2372 0.0948 -0.0183
H15 -0.1746 -0.0329 0.0758

Bonds of each atom but hydrogen, with their lengths:
C1: S2 0.1792, H8 0.1089, H9 0.1087, H10 0.1088
S2: C1 0.1792, O3 0.1490, C4 0.1816
O3: S2 0.1490
C4: S2 0.1816, C5 0.1501, H11 0.1087, H12 0.1090
C5: C4 0.1501, N6 0.1279, N7 0.1373
N6: C5 0.1279, H13 0.1021
N7: C5 0.1373, H14 0.1006, H15 0.1014

Double bonds: S2=O3, C5=N6

SMILES: C[S@](=O)CC(=N)N

Positions:
N1 -0.1080 0.1399 0.1073
C2 -0.1189 0.0616 -0.0013
O3 -0.2047 0.0790 -0.0874
C4 -0.0240 -0.0569 -0.0150
C5 0.0689 -0.0909 0.1008
S6 0.1941 0.0329 0.1448
C7 0.0513 -0.0514 -0.1487
O8 0.1668 -0.0834 -0.1578
O9 -0.0206 -0.0141 -0.2538
H10 -0.1670 0.2214 0.1091
H11 -0.0203 0.1429 0.1568
H12 -0.0924 -0.1417 -0.0266
H13 0.0105 -0.1059 0.1915
H14 0.1198 -0.1840 0.0776
H15 0.2532 0.0352 0.0248
H16 -0.1087 0.0153 -0.2223

Bonds of each atom but hydrogen, with their lengths:
N1: C2 0.1343, H10 0.1006, H11 0.1007
C2: N1 0.1343, O3 0.1228, C4 0.1524
O3: C2 0.1228
C4: C2 0.1524, C5 0.1523, C7 0.1535, H12 0.1096
C5: C4 0.1523, S6 0.1815, H13 0.1089, H14 0.1086
S6: C5 0.1815, H15 0.1338
C7: C4 0.1535, O8 0.1202, O9 0.1327
O8: C7 0.1202
O9: C7 0.1327, H16 0.0981

Double bonds: C2=O3, C7=O8

SMILES: NC(=O)[C@H](CS)C(=O)O

Positions:
N1 -0.0150 0.0636 -0.1910
C2 0.0023 -0.0558 -0.1096
C3 0.1377 -0.0482 -0.0402
C4 0.1141 0.0345 0.0847
O5 0.1958 0.0879 0.1538
N6 -0.0254 0.0302 0.1040
N7 -0.0917 0.0745 0.2176
O8 -0.0309 0.1451 0.2945
O9 -0.2075 0.0367 0.2272
C10 -0.0974 -0.0503 0.0066
H11 0.0557 0.0683 -0.2631
H12 -0.1050 0.0633 -0.2372
H13 -0.0099 -0.1495 -0.1644
H14 0.1716 -0.1467 -0.0078
H15 0.2157 -0.0031 -0.1009
H16 -0.1198 -0.1490 0.0469
H17 -0.1904 -0.0014 -0.0210

Bonds of each atom but hydrogen, with their lengths:
N1: C2 0.1455, H11 0.1011, H12 0.1012
C2: N1 0.1455, C3 0.1523, C10 0.1532, H13 0.1092
C3: C2 0.1523, C4 0.1516, H14 0.1091, H15 0.1086
C4: C3 0.1516, O5 0.1196, N6 0.1409
O5: C4 0.1196
N6: C4 0.1409, N7 0.1388, C10 0.1454
N7: N6 0.1388, O8 0.1208, O9 0.1222
O8: N7 0.1208
O9: N7 0.1222
C10: C2 0.1532, N6 0.1454, H16 0.1089, H17 0.1086

Double bonds: C4=O5, N7=O8

SMILES: N[C@H]1CC(=O)N([N+](=O)[O-])C1

Positions:
C1 -0.3385 -0.0251 -0.1804
C2 -0.2004 -0.0679 -0.1991
C3 -0.0858 -0.1021 -0.2148
C4 0.0503 -0.1452 -0.2331
O5 0.1486 -0.0442 -0.2595
C6 0.1560 -0.1122 -0.1349
C7 0.1273 -0.0341 -0.0122
C8 0.0706 0.0931 -0.0194
C9 0.0421 0.1635 0.0966
C10 0.0709 0.1047 0.2189
N11 0.0403 0.1785 0.3420
O12 0.0675 0.1249 0.4484
O13 -0.0105 0.2891 0.3307
C14 0.1279 -0.0213 0.2291
C15 0.1564 -0.0901 0.1121
H16 -0.4072 -0.1055 -0.2058
H17 -0.3608 0.0602 -0.2440
H18 -0.3560 0.0037 -0.0769
H19 0.0637 -0.2352 -0.2918
H20 0.2385 -0.1822 -0.1270
H21 0.0499 0.1361 -0.1162
H22 -0.0013 0.2621 0.0940
H23 0.1493 -0.0626 0.3263
H24 0.2015 -0.1882 0.1175

Bonds of each atom but hydrogen, with their lengths:
C1: C2 0.1458, H16 0.1088, H17 0.1087, H18 0.1088
C2: C1 0.1458, C3 0.1206
C3: C2 0.1206, C4 0.1439
C4: C3 0.1439, O5 0.1434, C6 0.1480, H19 0.1083
O5: C4 0.1434, C6 0.1421
C6: C4 0.1480, O5 0.1421, C7 0.1483, H20 0.1085
C7: C6 0.1483, C8 0.1395, C15 0.1394
C8: C7 0.1395, C9 0.1387, H21 0.1079
C9: C8 0.1387, C10 0.1387, H22 0.1078
C10: C9 0.1387, N11 0.1468, C14 0.1387
N11: C10 0.1468, O12 0.1222, O13 0.1222
O12: N11 0.1222
O13: N11 0.1222
C14: C10 0.1387, C15 0.1387, H23 0.1078
C15: C7 0.1394, C14 0.1387, H24 0.1081

Double bond: N11=O12
Triple bond: C2#C3
Aromatic bonds: C7:C8, C7:C15, C8:C9, C9:C10, C10:C14, C14:C15

SMILES: CC#C[C@H]1O[C@H]1c1ccc([N+](=O)[O-])cc1

Positions:
C1 -0.3253 0.2066 -0.0723
C2 -0.3430 0.1922 0.0591
C3 -0.2504 0.2427 0.1654
C4 -0.1415 0.3385 0.1166
N5 -0.0604 0.3991 0.2207
S6 -0.1798 0.1013 0.2580
C7 -0.0908 0.0223 0.1301
C8 0.0255 -0.0407 0.1519
C9 0.1000 -0.1195 0.0537
C10 0.2278 -0.1663 0.0867
C11 0.3037 -0.2393 -0.0030
C12 0.2532 -0.2679 -0.1298
O13 0.3345 -0.3400 -0.2113
C14 0.2860 -0.3689 -0.3410
C15 0.1258 -0.2234 -0.1647
C16 0.0507 -0.1505 -0.0731
H17 -0.3970 0.1659 -0.1422
H18 -0.2407 0.2595 -0.1138
H19 -0.4293 0.1375 0.0953
H20 -0.3095 0.2930 0.2425
H21 -0.0750 0.2853 0.0484
H22 -0.1891 0.4181 0.0592
H23 -0.1181 0.4554 0.2818
H24 -0.0195 0.3266 0.2784
H25 -0.1393 0.0213 0.0331
H26 0.0702 -0.0337 0.2505
H27 0.2682 -0.1444 0.1847
H28 0.4023 -0.2751 0.0229
H29 0.1950 -0.4291 -0.3367
H30 0.3644 -0.4256 -0.3901
H31 0.2665 -0.2775 -0.3971
H32 0.0839 -0.2452 -0.2617
H33 -0.0485 -0.1186 -0.1019

Bonds of each atom but hydrogen, with their lengths:
C1: C2 0.1334, H17 0.1081, H18 0.1081
C2: C1 0.1334, C3 0.1497, H19 0.1084
C3: C2 0.1497, C4 0.1530, S6 0.1832, H20 0.1094
C4: C3 0.1530, N5 0.1452, H21 0.1091, H22 0.1091
N5: C4 0.1452, H23 0.1012, H24 0.1013
S6: C3 0.1832, C7 0.1747
C7: S6 0.1747, C8 0.1341, H25 0.1085
C8: C7 0.1341, C9 0.1463, H26 0.1085
C9: C8 0.1463, C10 0.1400, C16 0.1395
C10: C9 0.1400, C11 0.1383, H27 0.1082
C11: C10 0.1383, C12 0.1395, H28 0.1080
C12: C11 0.1395, O13 0.1358, C15 0.1394
O13: C12 0.1358, C14 0.1415
C14: O13 0.1415, H29 0.1092, H30 0.1085, H31 0.1090
C15: C12 0.1394, C16 0.1391, H32 0.1079
C16: C9 0.1395, C15 0.1391, H33 0.1081

Double bonds: C1=C2, C7=C8
Aromatic bonds: C9:C10, C9:C16, C10:C11, C11:C12, C12:C15, C15:C16

SMILES: C=C[C@H](CN)S/C=C/c1ccc(OC)cc1